## Calculated tautomers (isolated molecules, 298.15 K, machine-learned potential, ±0.4 kcal/mol)

tautomer A: tautomer B | ΔH (A to B) (kcal/mol) | ΔG (A to B) (kcal/mol)
- N=C1CC2CCC1C2: NC1=CC2CCC1C2 | 8.0 | 7.9
- O=C1CC2CCC1C2: OC1=CC2CCC1C2 | 17.0 | 17.1